## Computed enthalpies of isomers (isolated molecules, 298.15 K, machine-learned potential, ±0.2 kcal/mol)

### C11H10ClNO4

isomer: enthalpy above the lowest of these (kcal/mol)
- O=C1OC[C@@H](CCl)[C@@H]1c1ccc([N+](=O)[O-])cc1: 0.0
- O=C1OC[C@@H](CCl)[C@H]1c1ccc([N+](=O)[O-])cc1: 1.3

### C9H8BrNO2

- O=[N+]([O-])c1ccc(C/C=C\Br)cc1: 0.0
- O=[N+]([O-])c1ccc(C/C=C/Br)cc1: 0.9

### C13H18O

- COC[C@@H]1CC[C@H]1Cc1ccccc1: 0.0
- COC[C@@H]1CC[C@@H]1Cc1ccccc1: 2.3

### C11H12F2O2

- COc1ccc(CO/C=C/C(F)F)cc1: 0.0
- COc1ccc(CO/C=C\C(F)F)cc1: 1.6